Computed reaction enthalpies from bond strengths (isolated molecules, 298.15 K, bond dissociation enthalpies in kcal/mol, ±0.5 kcal/mol)

C=CCC=CC(C=O)C1CC1 + F → FC1CC1 + C=CCC=CCC=O; broken C-C in C=CCC=CC(C=O)C1CC1 76.5, F-H in F 136.3; formed C-F in FC1CC1 119.8, C-H in C=CCC=CCC=O 78.6; ΔH 212.8 - 198.4 = 14.4 kcal/mol

CN(C)C=CC=CN + N → NC=CC=CN + CNC; broken C-N in CN(C)C=CC=CN 95.4, N-H in N 107.2; formed C-N in NC=CC=CN 103.7, N-H in CNC 93.8; ΔH 202.6 - 197.5 = 5.1 kcal/mol

CN(C)c1csc(N(C)B(O)OCCC(F)F)c1 + O → OCC(F)F + COB(O)N(C)c1cc(N(C)C)cs1; broken C-C in CN(C)c1csc(N(C)B(O)OCCC(F)F)c1 91.1, O-H in O 118.6; formed C-O in OCC(F)F 95.8, C-H in COB(O)N(C)c1cc(N(C)C)cs1 96.4; ΔH 209.7 - 192.2 = 17.5 kcal/mol